## Enthalpies of isomers (computed, isolated molecules, 298.15 K)

### C21H30O2 (±0.04 eV)

isomer	relative enthalpy (eV)
O=C(Cc1cccc(CC2(O)CCCCC2)c1)C1CCCCC1	0.000
c1ccc(CCC[C@@H]2CC[C@@]34CCCO[C@@H]3COC[C@@H]4C2)cc1	0.996

### C15H20N2 (±0.012 eV)

isomer	relative enthalpy (eV)
C(=C\[C@@H]1CNC[C@@H]2CCC[C@@H]21)/c1ccncc1	0.000
C(=C/[C@@H]1CNC[C@@H]2CCC[C@H]21)/c1ccncc1	0.044
C(=C/[C@@H]1CNC[C@H]2CCC[C@H]21)/c1ccncc1	0.079
C(=C/[C@@H]1CNC[C@H]2CCC[C@@H]21)/c1ccncc1	0.121

### C7H15NO2S (±0.02 eV)

isomer	relative enthalpy (eV)
CS[C@@H](O)CC(=O)CN(C)C	0.000
C[S@@](=O)C[C@@](N)(O)C1CCC1	0.517
C[S@@](=O)[C@](N)(O)CC1CCC1	0.552

### C9H10O3 (±0.01 eV)

isomer	relative enthalpy (eV)
CC(=O)OC/C=C/c1ccco1	0.000
CC(=O)OC/C=C\c1ccco1	0.061